# Computed bond lengths and angles (isolated molecules, atoms numbered as in the SMILES, hydrogens last)

## C/N=C\C=C/Br

{"bond": "C1-N2", "length_angstrom": 1.457}
{"bond": "N2=C3", "length_angstrom": 1.277}
{"bond": "C3-C4", "length_angstrom": 1.462}
{"bond": "C4=C5", "length_angstrom": 1.336}
{"bond": "C5-Br6", "length_angstrom": 1.880}

{"angle": "C1-N2-C3", "value_degrees": 118.5}
{"angle": "N2-C3-C4", "value_degrees": 126.8}
{"angle": "C3-C4-C5", "value_degrees": 125.3}
{"angle": "C4-C5-Br6", "value_degrees": 124.7}

## CCc1nc(S(=O)(=O)Nc2nc[nH]c2S)ns1

{"bond": "C1-C2", "length_angstrom": 1.528}
{"bond": "C2-C3", "length_angstrom": 1.492}
{"bond": "C3:N4", "length_angstrom": 1.309}
{"bond": "N4:C5", "length_angstrom": 1.359}
{"bond": "C5-S6", "length_angstrom": 1.779}
{"bond": "S6=O7", "length_angstrom": 1.420}
{"bond": "S6=O8", "length_angstrom": 1.421}
{"bond": "S6-N9", "length_angstrom": 1.645}
{"bond": "N9-C10", "length_angstrom": 1.409}
{"bond": "C10:N11", "length_angstrom": 1.371}
{"bond": "N11:C12", "length_angstrom": 1.314}
{"bond": "C12:N13", "length_angstrom": 1.355}
{"bond": "N13:C14", "length_angstrom": 1.377}
{"bond": "C14-S15", "length_angstrom": 1.742}
{"bond": "C5:N16", "length_angstrom": 1.308}
{"bond": "N16:S17", "length_angstrom": 1.647}
{"bond": "S17:C3", "length_angstrom": 1.716}
{"bond": "C14:C10", "length_angstrom": 1.372}

{"angle": "C1-C2-C3", "value_degrees": 110.7}
{"angle": "C2-C3-N4", "value_degrees": 124.1}
{"angle": "C2-C3-S17", "value_degrees": 124.6}
{"angle": "N4-C3-S17", "value_degrees": 111.2}
{"angle": "C3-N4-C5", "value_degrees": 108.0}
{"angle": "N4-C5-S6", "value_degrees": 117.3}
{"angle": "N4-C5-N16", "value_degrees": 121.4}
{"angle": "S6-C5-N16", "value_degrees": 121.1}
{"angle": "C5-S6-O7", "value_degrees": 108.1}
{"angle": "C5-S6-O8", "value_degrees": 107.6}
{"angle": "C5-S6-N9", "value_degrees": 102.2}
{"angle": "O7-S6-O8", "value_degrees": 122.5}
{"angle": "O7-S6-N9", "value_degrees": 106.5}
{"angle": "O8-S6-N9", "value_degrees": 108.0}

## C=C[C@@H](N/C=C/S)c1ccc(N)cc1

{"bond": "C1=C2", "length_angstrom": 1.331}
{"bond": "C2-C3", "length_angstrom": 1.502}
{"bond": "C3-N4", "length_angstrom": 1.455}
{"bond": "N4-C5", "length_angstrom": 1.381}
{"bond": "C5=C6", "length_angstrom": 1.343}
{"bond": "C6-S7", "length_angstrom": 1.763}
{"bond": "C3-C8", "length_angstrom": 1.517}
{"bond": "C8:C9", "length_angstrom": 1.392}
{"bond": "C9:C10", "length_angstrom": 1.388}
{"bond": "C10:C11", "length_angstrom": 1.396}
{"bond": "C11-N12", "length_angstrom": 1.398}
{"bond": "C11:C13", "length_angstrom": 1.396}
{"bond": "C13:C14", "length_angstrom": 1.388}
{"bond": "C14:C8", "length_angstrom": 1.391}

{"angle": "C1-C2-C3", "value_degrees": 123.7}
{"angle": "C2-C3-N4", "value_degrees": 108.4}
{"angle": "C2-C3-C8", "value_degrees": 109.9}
{"angle": "N4-C3-C8", "value_degrees": 111.9}
{"angle": "C3-N4-C5", "value_degrees": 120.3}
{"angle": "N4-C5-C6", "value_degrees": 126.5}
{"angle": "C5-C6-S7", "value_degrees": 119.5}
{"angle": "C3-C8-C9", "value_degrees": 119.7}
{"angle": "C3-C8-C14", "value_degrees": 121.9}
{"angle": "C9-C8-C14", "value_degrees": 118.4}
{"angle": "C8-C9-C10", "value_degrees": 121.2}
{"angle": "C9-C10-C11", "value_degrees": 120.3}
{"angle": "C10-C11-N12", "value_degrees": 120.6}
{"angle": "C10-C11-C13", "value_degrees": 118.6}

## N[C@@H](C(=O)O)C(=O)OCF

{"bond": "N1-C2", "length_angstrom": 1.453}
{"bond": "C2-C3", "length_angstrom": 1.545}
{"bond": "C3=O4", "length_angstrom": 1.197}
{"bond": "C3-O5", "length_angstrom": 1.330}
{"bond": "C2-C6", "length_angstrom": 1.516}
{"bond": "C6=O7", "length_angstrom": 1.200}
{"bond": "C6-O8", "length_angstrom": 1.345}
{"bond": "O8-C9", "length_angstrom": 1.406}
{"bond": "C9-F10", "length_angstrom": 1.363}

{"angle": "N1-C2-C3", "value_degrees": 110.0}
{"angle": "N1-C2-C6", "value_degrees": 112.9}
{"angle": "C3-C2-C6", "value_degrees": 108.2}
{"angle": "C2-C3-O4", "value_degrees": 123.0}
{"angle": "C2-C3-O5", "value_degrees": 113.0}
{"angle": "O4-C3-O5", "value_degrees": 123.9}
{"angle": "C2-C6-O7", "value_degrees": 123.3}
{"angle": "C2-C6-O8", "value_degrees": 111.5}
{"angle": "O7-C6-O8", "value_degrees": 125.2}
{"angle": "C6-O8-C9", "value_degrees": 115.7}
{"angle": "O8-C9-F10", "value_degrees": 109.1}